Molecules relaxed and distorted, calculated positions (Å). Atoms in the order of the SMILES, hydrogens last

CN(C)[C@H](O)CC=O

135.2 kcal/mol higher:
atom x y z
C1 2.028 0.477 0.787
N2 0.893 -0.354 0.334
C3 0.352 -1.196 1.522
C4 0.004 0.321 -0.384
O5 -0.695 1.371 0.332
C6 -0.975 -0.486 -1.009
C7 -1.855 0.348 -2.000
O8 -1.946 1.397 -1.965
H9 2.775 -0.161 1.270
H10 2.469 0.771 -0.138
H11 1.753 1.083 1.543
H12 0.990 -1.647 1.891
H13 -0.552 -1.850 1.162
H14 -0.181 -0.309 2.258
H15 0.552 0.942 -1.220
H16 -1.092 1.943 -0.074
H17 -1.730 -0.903 -0.315
H18 -0.444 -1.467 -1.649
H19 -2.674 -0.334 -2.558

Relaxed:
atom x y z
C1 2.067 0.365 0.814
N2 0.917 -0.421 0.388
C3 0.313 -1.086 1.535
C4 0.001 0.368 -0.380
O5 -0.620 1.358 0.436
C6 -1.055 -0.490 -1.059
C7 -1.917 0.294 -2.004
O8 -1.902 1.501 -2.098
H9 2.800 -0.299 1.269
H10 2.524 0.838 -0.055
H11 1.799 1.144 1.536
H12 1.071 -1.707 2.009
H13 -0.497 -1.738 1.219
H14 -0.073 -0.378 2.277
H15 0.588 0.865 -1.157
H16 -1.103 1.937 -0.163
H17 -1.725 -0.944 -0.323
H18 -0.588 -1.309 -1.611
H19 -2.602 -0.297 -2.633

C=C[C@H]1C=C1NC(C)=O

Relaxed:
atom x y z
C1 2.266 -1.317 -2.462
C2 1.249 -1.190 -1.609
C3 0.539 0.085 -1.357
C4 -0.926 0.090 -0.939
C5 -0.056 0.364 -0.019
N6 0.296 0.669 1.262
C7 -0.575 0.831 2.329
C8 -2.031 0.660 2.010
O9 -0.142 1.094 3.428
H10 2.755 -2.266 -2.620
H11 2.630 -0.467 -3.026
H12 0.894 -2.051 -1.053
H13 0.917 0.926 -1.937
H14 -1.936 -0.064 -1.265
H15 1.273 0.780 1.479
H16 -2.337 1.380 1.251
H17 -2.216 -0.335 1.608
H18 -2.601 0.811 2.919

12.4 kcal/mol higher:
atom x y z
C1 2.266 -1.317 -2.462
C2 1.249 -1.190 -1.609
C3 0.539 0.085 -1.357
C4 -0.926 0.090 -0.939
C5 -0.056 0.364 -0.019
N6 0.296 0.669 1.262
C7 -0.575 0.831 2.329
C8 -2.031 0.660 2.010
O9 -0.142 1.094 3.428
H10 2.755 -2.266 -2.620
H11 2.630 -0.467 -3.026
H12 0.822 -2.222 -0.942
H13 0.917 0.926 -1.937
H14 -1.936 -0.064 -1.265
H15 1.273 0.780 1.479
H16 -2.337 1.380 1.251
H17 -2.216 -0.335 1.608
H18 -2.601 0.811 2.919